## Electron affinities of radicals (computed, isolated molecules, 298.15 K, ±2 kJ/mol)

radical: anion; electron affinity (kJ/mol)
O=C([CH]c1nnon1)C1CCOc2nnoc2N1: O=C([CH-]c1nnon1)C1CCOc2nnoc2N1; 335.5
O=C(Cc1nnon1)[C]1CCOc2nnoc2N1: O=C(Cc1nnon1)[C-]1CCOc2nnoc2N1; 235.9
O=C(Cc1nnon1)C1CCOc2nnoc2[N]1: O=C(Cc1nnon1)C1CCOc2nnoc2[N-]1; 270.2
[CH2]C(=O)Oc1ccc([N+](=O)[O-])cc1: [CH2-]C(=O)Oc1ccc([N+](=O)[O-])cc1; 261.2
[NH]C1CCC(C=O)NCCC1Cl: [NH-]C1CCC(C=O)NCCC1Cl; 148.4
NC1CC[C](C=O)NCCC1Cl: NC1CC[C-](C=O)NCCC1Cl; 147.2
NC1CCC(C=O)[N]CCC1Cl: NC1CCC(C=O)[N-]CCC1Cl; 163.0
[CH2]S(=O)CCB(O)O: [CH2-]S(=O)CCB(O)O; 215.9
CS(=O)[CH]CB(O)O: CS(=O)[CH-]CB(O)O; 176.4
CS(=O)CCB([O])O: CS(=O)CCB([O-])O; 331.1
[CH2]C(=O)NC1CCC(OC(C)=O)CC1: [CH2-]C(=O)NC1CCC(OC(C)=O)CC1; 162.5
CC(=O)[N]C1CCC(OC(C)=O)CC1: CC(=O)[N-]C1CCC(OC(C)=O)CC1; 278.3
[CH2]C(=O)OC1CCC(NC(C)=O)CC1: [CH2-]C(=O)OC1CCC(NC(C)=O)CC1; 208.8
O=C[CH]OC(=O)NCCO: O=C[CH-]OC(=O)NCCO; 226.8
O=CCOC(=O)[N]CCO: O=CCOC(=O)[N-]CCO; 325.4
[O]CCNC(=O)OCC=O: O=CCOC(=O)NCC[O-]; 259.8
c1ncc2c(n1)C1[N]CCCC21: c1ncc2c(n1)C1[N-]CCCC21; 132.3
[O]S(=O)(=O)CC=O: O=CCS(=O)(=O)[O-]; 481.5
COC(=O)[C]1CCN(CN)C1: COC(=O)[C-]1CCN(CN)C1; 151.0
COC(=O)C1CCN(C[NH])C1: COC(=O)C1CCN(C[NH-])C1; 114.4
CN(C)COC(=O)[C](N)CN: CN(C)COC(=O)[C-](N)CN; 125.5
CN(C)COC(=O)C([NH])CN: CN(C)COC(=O)C([NH-])CN; 145.0
CN(C)COC(=O)C(N)C[NH]: CN(C)COC(=O)C(N)C[NH-]; 127.0